Bond lengths and angles (calculated, isolated molecules, atoms numbered as in the SMILES, hydrogens last)

**CC(=O)Oc1c[nH]c(N(C)C)n1**

{"bond": "C1-C2", "length_angstrom": 1.499}
{"bond": "C2=O3", "length_angstrom": 1.201}
{"bond": "C2-O4", "length_angstrom": 1.352}
{"bond": "O4-C5", "length_angstrom": 1.371}
{"bond": "C5:C6", "length_angstrom": 1.361}
{"bond": "C6:N7", "length_angstrom": 1.394}
{"bond": "N7:C8", "length_angstrom": 1.358}
{"bond": "C8-N9", "length_angstrom": 1.379}
{"bond": "N9-C10", "length_angstrom": 1.449}
{"bond": "N9-C11", "length_angstrom": 1.453}
{"bond": "C8:N12", "length_angstrom": 1.315}
{"bond": "N12:C5", "length_angstrom": 1.367}

{"angle": "C1-C2-O3", "value_degrees": 125.8}
{"angle": "C1-C2-O4", "value_degrees": 109.9}
{"angle": "O3-C2-O4", "value_degrees": 124.3}
{"angle": "C2-O4-C5", "value_degrees": 119.9}
{"angle": "O4-C5-C6", "value_degrees": 132.0}
{"angle": "O4-C5-N12", "value_degrees": 115.3}
{"angle": "C6-C5-N12", "value_degrees": 112.6}
{"angle": "C5-C6-N7", "value_degrees": 103.4}
{"angle": "C6-N7-C8", "value_degrees": 107.6}
{"angle": "N7-C8-N9", "value_degrees": 123.1}
{"angle": "N7-C8-N12", "value_degrees": 111.8}
{"angle": "N9-C8-N12", "value_degrees": 125.0}
{"angle": "C8-N9-C10", "value_degrees": 116.2}
{"angle": "C8-N9-C11", "value_degrees": 114.3}

**CC(=O)Oc1c[nH]c(N)n1**

{"bond": "C1-C2", "length_angstrom": 1.498}
{"bond": "C2=O3", "length_angstrom": 1.201}
{"bond": "C2-O4", "length_angstrom": 1.353}
{"bond": "O4-C5", "length_angstrom": 1.370}
{"bond": "C5:C6", "length_angstrom": 1.363}
{"bond": "C6:N7", "length_angstrom": 1.392}
{"bond": "N7:C8", "length_angstrom": 1.352}
{"bond": "C8-N9", "length_angstrom": 1.390}
{"bond": "C8:N10", "length_angstrom": 1.310}
{"bond": "N10:C5", "length_angstrom": 1.368}

{"angle": "C1-C2-O3", "value_degrees": 125.8}
{"angle": "C1-C2-O4", "value_degrees": 110.0}
{"angle": "O3-C2-O4", "value_degrees": 124.2}
{"angle": "C2-O4-C5", "value_degrees": 119.8}
{"angle": "O4-C5-C6", "value_degrees": 132.1}
{"angle": "O4-C5-N10", "value_degrees": 115.5}
{"angle": "C6-C5-N10", "value_degrees": 112.5}
{"angle": "C5-C6-N7", "value_degrees": 103.4}
{"angle": "C6-N7-C8", "value_degrees": 107.5}
{"angle": "N7-C8-N9", "value_degrees": 122.1}
{"angle": "N7-C8-N10", "value_degrees": 112.2}
{"angle": "N9-C8-N10", "value_degrees": 125.6}
{"angle": "C8-N10-C5", "value_degrees": 104.4}

**CC(=O)Oc1c[nH]c(S(C)(=O)=O)n1**

{"bond": "C1-C2", "length_angstrom": 1.496}
{"bond": "C2=O3", "length_angstrom": 1.200}
{"bond": "C2-O4", "length_angstrom": 1.359}
{"bond": "O4-C5", "length_angstrom": 1.366}
{"bond": "C5:C6", "length_angstrom": 1.378}
{"bond": "C6:N7", "length_angstrom": 1.371}
{"bond": "N7:C8", "length_angstrom": 1.349}
{"bond": "C8-S9", "length_angstrom": 1.755}
{"bond": "S9-C10", "length_angstrom": 1.759}
{"bond": "S9=O11", "length_angstrom": 1.426}
{"bond": "S9=O12", "length_angstrom": 1.436}
{"bond": "C8:N13", "length_angstrom": 1.314}
{"bond": "N13:C5", "length_angstrom": 1.356}

{"angle": "C1-C2-O3", "value_degrees": 126.4}
{"angle": "C1-C2-O4", "value_degrees": 109.8}
{"angle": "O3-C2-O4", "value_degrees": 123.8}
{"angle": "C2-O4-C5", "value_degrees": 119.8}
{"angle": "O4-C5-C6", "value_degrees": 131.8}
{"angle": "O4-C5-N13", "value_degrees": 116.1}
{"angle": "C6-C5-N13", "value_degrees": 112.0}
{"angle": "C5-C6-N7", "value_degrees": 103.9}
{"angle": "C6-N7-C8", "value_degrees": 107.4}
{"angle": "N7-C8-S9", "value_degrees": 120.4}
{"angle": "N7-C8-N13", "value_degrees": 112.7}
{"angle": "S9-C8-N13", "value_degrees": 126.9}
{"angle": "C8-S9-C10", "value_degrees": 102.7}
{"angle": "C8-S9-O11", "value_degrees": 109.9}

**CC(=O)Oc1c[nH]c(S)n1**

{"bond": "C1-C2", "length_angstrom": 1.497}
{"bond": "C2=O3", "length_angstrom": 1.201}
{"bond": "C2-O4", "length_angstrom": 1.355}
{"bond": "O4-C5", "length_angstrom": 1.368}
{"bond": "C5:C6", "length_angstrom": 1.366}
{"bond": "C6:N7", "length_angstrom": 1.386}
{"bond": "N7:C8", "length_angstrom": 1.353}
{"bond": "C8-S9", "length_angstrom": 1.749}
{"bond": "C8:N10", "length_angstrom": 1.312}
{"bond": "N10:C5", "length_angstrom": 1.365}

{"angle": "C1-C2-O3", "value_degrees": 125.9}
{"angle": "C1-C2-O4", "value_degrees": 110.0}
{"angle": "O3-C2-O4", "value_degrees": 124.0}
{"angle": "C2-O4-C5", "value_degrees": 119.7}
{"angle": "O4-C5-C6", "value_degrees": 132.0}
{"angle": "O4-C5-N10", "value_degrees": 115.7}
{"angle": "C6-C5-N10", "value_degrees": 112.3}
{"angle": "C5-C6-N7", "value_degrees": 103.5}
{"angle": "C6-N7-C8", "value_degrees": 107.6}
{"angle": "N7-C8-S9", "value_degrees": 121.7}
{"angle": "N7-C8-N10", "value_degrees": 112.1}
{"angle": "S9-C8-N10", "value_degrees": 126.2}
{"angle": "C8-N10-C5", "value_degrees": 104.4}